**Torsional profiles (computed, isolated molecules, the rest relaxed at each angle, atoms numbered as in the SMILES, hydrogens last, machine-learned potential, ±0.1 kcal/mol)**

CC(=O)OC1C=C1:

C1-C2-O4-C5 angle (degrees)  torsional energy (kcal/mol)
0                            5.9
15                           6.1
30                           6.9
45                           8.3
60                           10.0
75                           11.3
90                           11.4
105                          10.3
120                          8.0
135                          5.1
150                          2.3
165                          0.5
180                          0.0
195                          0.5
210                          2.3
225                          5.1
240                          8.0
255                          10.3
270                          11.4
285                          11.3
300                          10.0
315                          8.3
330                          6.9
345                          6.1

O=C(Br)Cc1ccco1:

O1-C2-C4-C5 angle (degrees)  torsional energy (kcal/mol)
0                            0.0
15                           0.2
30                           0.7
45                           1.4
60                           1.7
75                           1.3
90                           0.7
105                          0.3
120                          0.1
135                          0.2
150                          0.5
165                          1.0
180                          1.3
195                          1.0
210                          0.5
225                          0.2
240                          0.1
255                          0.3
270                          0.7
285                          1.3
300                          1.7
315                          1.4
330                          0.7
345                          0.2

C#CCc1ccc(N)cc1:

C2-C3-C4-C5 angle (degrees)  torsional energy (kcal/mol)
0                            0.0
15                           0.0
30                           0.0
45                           0.1
60                           0.3
75                           0.3
90                           0.4
105                          0.3
120                          0.3
135                          0.1
150                          0.0
165                          0.0
180                          0.0
195                          0.0
210                          0.0
225                          0.1
240                          0.3
255                          0.3
270                          0.4
285                          0.3
300                          0.3
315                          0.1
330                          0.0
345                          0.0